## Calculated tautomeric equilibria (gas phase, 298.15 K, ±0.6 kcal/mol)

| tautomer A | tautomer B | ΔH (A to B) (kcal/mol) | ΔG (A to B) (kcal/mol) |
| --- | --- | --- | --- |
| NCCC(CN)CC=O | NCCC(C=CO)CN | 7.2 | 8.6 |
| CC(C)c1cnn[nH]1 | CC(C)c1cn[nH]n1 | -3.9 | -3.8 |
| CC(C)c1cnn[nH]1 | CC(C)c1c[nH]nn1 | -0.6 | -0.5 |
| COC(=O)c1cc(O)cc(OC)n1 | COC(=O)C1=CC(=O)CC(OC)=N1 | 14.2 | 13.6 |
| COC(=O)c1cc(O)cc(OC)n1 | COC(=O)c1cc(=O)cc(OC)[nH]1 | 4.3 | 4.2 |
| CC(=O)NC1CCCC(C2CC2)N1 | C=C(O)NC1CCCC(C2CC2)N1 | 23.4 | 24.9 |
| CC(=O)NC1CCCC(C2CC2)N1 | CC(O)=NC1CCCC(C2CC2)N1 | 14.3 | 14.9 |
| C=CCNC(=O)COO | C=CCN=C(O)COO | 13.3 | 15.0 |
| C#CC=CNCC=C | C#CCC=NCC=C | 3.4 | 2.9 |
| COCCC(=O)C=C(O)NC(C)=O | C=C(O)N=C(O)CC(=O)CCOC | 29.5 | 29.4 |
| COCCC(=O)C=C(O)NC(C)=O | C=C(O)N=C(O)CC(O)=CCOC | 37.6 | 37.7 |
| COCCC(=O)C=C(O)NC(C)=O | C=C(O)NC(=O)CC(O)=CCOC | 21.6 | 22.3 |
| COCCC(=O)C=C(O)NC(C)=O | COCCC(O)=CC(=O)N=C(C)O | 4.8 | 5.0 |